## Electron affinities of radicals (calculated, isolated molecules, 298.15 K, from a machine-learned potential, ±2 kJ/mol)

{"radical": "CCc1cc(C#N)c(C[NH])o1", "anion": "CCc1cc(C#N)c(C[NH-])o1", "electron_affinity_kj_per_mol": 135}
{"radical": "CN(C)C1CCC[C]1C(=O)O", "anion": "CN(C)C1CCC[C-]1C(=O)O", "electron_affinity_kj_per_mol": 161}
{"radical": "[CH2]C(=O)Nc1cc(O)[nH]n1", "anion": "[CH2-]C(=O)Nc1cc(O)[nH]n1", "electron_affinity_kj_per_mol": 162}
{"radical": "C#CC1[N]C1c1ccco1", "anion": "C#CC1[N-]C1c1ccco1", "electron_affinity_kj_per_mol": 166}
{"radical": "CP(C)C[O]", "anion": "CP(C)C[O-]", "electron_affinity_kj_per_mol": 189}
{"radical": "[CH2]C(=O)SCCOC", "anion": "[CH2-]C(=O)SCCOC", "electron_affinity_kj_per_mol": 218}
{"radical": "CC(=O)Nc1cc([O])[nH]n1", "anion": "CC(=O)Nc1cc([O-])[nH]n1", "electron_affinity_kj_per_mol": 237}
{"radical": "CC(=O)[N]c1cc(O)[nH]n1", "anion": "CC(=O)[N-]c1cc(O)[nH]n1", "electron_affinity_kj_per_mol": 247}
{"radical": "CC(=O)NC1=N[N]C(O)=C1", "anion": "CC(=O)Nc1cc(O)[n-]n1", "electron_affinity_kj_per_mol": 259}
{"radical": "CN(C)C1CCCC1C([O])=O", "anion": "CN(C)C1CCCC1C(=O)[O-]", "electron_affinity_kj_per_mol": 313}
{"radical": "[C]#CC1NC1c1ccco1", "anion": "[C-]#CC1NC1c1ccco1", "electron_affinity_kj_per_mol": 317}